Reaction enthalpies from bond strengths (computed, gas phase, 298.15 K, bond dissociation enthalpies in kcal/mol, from a machine-learned potential, ±0.6 kcal/mol)

CS(=O)(=O)C1CCC(C=O)CC1 + ClCl → CS(=O)(=O)C1(Cl)CCC(C=O)CC1 + Cl
Broken: C-H in CS(=O)(=O)C1CCC(C=O)CC1 98.1, Cl-Cl in ClCl 57.8
Formed: C-Cl in CS(=O)(=O)C1(Cl)CCC(C=O)CC1 81.5, H-Cl in Cl 103.0
ΔH = 155.9 - 184.5 = -28.6 kcal/mol

CS(=O)(=O)C1CCC([N+](=O)[O-])CC1 + ClCl → Cl + O=[N+]([O-])C1CCC(S(=O)(=O)CCl)CC1
Broken: H-C in CS(=O)(=O)C1CCC([N+](=O)[O-])CC1 104.3, Cl-Cl in ClCl 57.8
Formed: H-Cl in Cl 103.0, C-Cl in O=[N+]([O-])C1CCC(S(=O)(=O)CCl)CC1 82.3
ΔH = 162.1 - 185.3 = -23.2 kcal/mol

CSC1CCC(C(C)=O)CC1 + Cl → CCl + CC(=O)C1CCC(S)CC1
Broken: C-S in CSC1CCC(C(C)=O)CC1 73.8, Cl-H in Cl 103.0
Formed: C-Cl in CCl 83.6, S-H in CC(=O)C1CCC(S)CC1 87.7
ΔH = 176.8 - 171.3 = 5.5 kcal/mol